Acidities (computed, gas phase, 298.15 K, from a machine-learned potential, ±0.5 kcal/mol)

OC(CC1CC1)CC1CC1:

| ion formed | atom | deprotonation enthalpy (kcal/mol) |
| --- | --- | --- |
| [O-]C(CC1CC1)CC1CC1 | O | 372.1 |

CC(=O)ON=CC#N:

| ion formed | atom | deprotonation enthalpy (kcal/mol) |
| --- | --- | --- |
| [CH2-]C(=O)ON=CC#N | C | 353.1 |

CP(C)C(c1ccccc1)S(C)(=O)=O:

| ion formed | atom | deprotonation enthalpy (kcal/mol) |
| --- | --- | --- |
| CP(C)[C-](c1ccccc1)S(C)(=O)=O | C | 346.6 |
| [CH2-]S(=O)(=O)C(c1ccccc1)P(C)C | C | 362.1 |